Electron affinities of radicals (computed, isolated molecules, 298.15 K, from a machine-learned potential, ±2 kJ/mol)

radical: anion; electron affinity (kJ/mol)
[NH]CCC(=O)C=CCC1CC1: [NH-]CCC(=O)C=CCC1CC1; 113.5
[NH]CCC(=O)C=CCCc1ccccc1: [NH-]CCC(=O)C=CCCc1ccccc1; 118.9
[NH]CCC(=O)C=CCF: [NH-]CCC(=O)C=CCF; 127.5
[NH]CCC(=O)C=CCC=O: [NH-]CCC(=O)C=CCC=O; 128.4
[NH]CCC(=O)C=CCC(F)(F)F: [NH-]CCC(=O)C=CCC(F)(F)F; 138.5
NC[CH]C(=O)C=CCCc1ccccc1: NC[CH-]C(=O)C=CCCc1ccccc1; 203.0
NC[CH]C(=O)C=CCC1CC1: NC[CH-]C(=O)C=CCC1CC1; 203.1
NC[CH]C(=O)C=CCC=O: NC[CH-]C(=O)C=CCC=O; 221.3
NC[CH]C(=O)C=CCF: NC[CH-]C(=O)C=CCF; 223.2
NC[CH]C(=O)C=CCC(F)(F)F: NC[CH-]C(=O)C=CCC(F)(F)F; 232.4
NC[CH]C(=O)C=CCS: NC[CH-]C(=O)C=CCS; 234.1
NCCC(=O)C=C[CH]C(=O)O: NCCC(=O)C=C[CH-]C(=O)O; 252.0
NCCC(=O)C=CC[S]: NCCC(=O)C=CC[S-]; 253.3
NC[CH]C(=O)C=CCC(N)=O: NC[CH-]C(=O)C=CCC(N)=O; 260.2
NCCC(=O)C=C[CH]C=O: NCCC(=O)C=C[CH-]C=O; 273.9
NC[CH]C(=O)C=CCC(=O)O: NC[CH-]C(=O)C=CCC(=O)O; 300.1
[NH]C(=O)CC=CC(=O)CCN: [NH-]C(=O)CC=CC(=O)CCN; 316.7
NCCC(=O)C=CCC([O])=O: NCCC(=O)C=CCC(=O)[O-]; 378.5